# Calculated geometry and vibrations (isolated molecules, Å, at the energy minimum)

## CCc1nnc(/N=C/c2c(Br)cc3c(c2C(C)=O)OC[C@H]3F)s1, C15H13BrFN3O2S

Harmonic vibrations (cm^-1): 13, 24, 27, 36, 46, 68, 76, 88, 107, 124, 133, 144, 151, 155, 188, 201, 220, 237, 259, 276, 290, 334, 348, 380, 393, 426, 450, 477, 517, 537, 553, 585, 602, 636, 640, 648, 653, 678, 721, 770, 775, 785, 805, 818, 861, 876, 903, 945, 976, 978, 996, 1001, 1036, 1051, 1064, 1092, 1102, 1106, 1135, 1161, 1189, 1215, 1236, 1249, 1258, 1284, 1294, 1306, 1321, 1360, 1362, 1386, 1390, 1404, 1417, 1453, 1460, 1471, 1474, 1485, 1486, 1500, 1502, 1507, 1519, 1625, 1650, 1656, 1768, 3045, 3045, 3058, 3071, 3108, 3114, 3123, 3127, 3130, 3133, 3156, 3160, 3211
Zero-point energy: 684.2 kJ/mol
Entropy at 298.15 K (vibrations below 60 cm^-1 counted as 60): 664.8 J/(mol K)
Rotational constants (GHz): 0.318, 0.105, 0.082

36
C15H13BrFN3O2S
N -0.4347 2.1677 -3.9721
C 1.5150 -2.4407 4.6076
C -2.3234 3.7215 -4.2378
H -2.4883 4.6129 -3.6317
C 0.8202 -0.7375 1.5353
C -1.4908 2.7475 -3.4733
H 2.1456 -1.7889 5.2118
C -3.6617 3.1256 -4.6694
H -4.2349 3.8532 -5.2407
N 0.1565 1.2940 -3.1059
H -1.6726 -0.9112 2.7997
C 1.0853 0.0148 -0.8179
C 2.9279 -2.6091 1.1898
C 2.3649 -3.2860 3.6637
F 1.8018 -4.5491 3.5009
H -2.2942 0.6556 2.2124
S -1.8569 2.2481 -1.8610
C 1.4928 -0.8391 0.3041
H 3.3791 -3.4366 4.0257
Br 3.4392 -1.9428 -1.4968
O 0.6712 -1.6054 3.7897
C 1.2232 -1.5910 2.5490
H -4.2559 2.8284 -3.8059
C -0.4615 1.2382 -1.9613
C -0.2283 0.3118 1.8367
H 0.8838 -3.0545 5.2425
H -1.7378 4.0151 -5.1074
H 3.7224 -3.3254 1.0404
H -1.9439 -0.6752 1.0722
H 1.8201 0.2639 -1.5798
N -0.1212 0.4380 -0.8762
C 2.5382 -1.7638 0.1570
O 0.1057 1.4609 2.0063
C 2.2533 -2.5076 2.3916
C -1.6359 -0.1794 1.9917
H -3.5038 2.2461 -5.2908

## CCc1nnc(NCc2ccc3n[nH]cc3c2)o1, C12H13N5O

Harmonic vibrations (cm^-1): 21, 30, 50, 62, 98, 125, 158, 203, 223, 238, 268, 308, 332, 352, 410, 431, 443, 493, 546, 572, 612, 612, 654, 666, 672, 683, 743, 752, 754, 773, 792, 806, 812, 833, 906, 942, 955, 964, 973, 974, 1001, 1026, 1074, 1077, 1096, 1119, 1121, 1152, 1178, 1204, 1225, 1251, 1267, 1291, 1308, 1336, 1360, 1384, 1387, 1410, 1424, 1428, 1487, 1489, 1491, 1502, 1510, 1514, 1545, 1568, 1584, 1628, 1682, 1684, 3045, 3059, 3073, 3080, 3134, 3139, 3143, 3159, 3197, 3209, 3272, 3596, 3668
Zero-point energy: 650.9 kJ/mol
Entropy at 298.15 K (vibrations below 60 cm^-1 counted as 60): 519.3 J/(mol K)
Rotational constants (GHz): 0.763, 0.219, 0.189

31
C12H13N5O
H 3.1101 -2.9311 -0.8303
H 1.3921 -4.6231 -0.1009
H -0.2052 1.4057 2.5125
C 2.3561 -4.5469 0.3964
C -2.2437 2.2661 -1.7717
H -1.8404 0.3553 1.0807
C -0.6577 2.0343 0.5125
C -2.4920 1.2489 -0.8049
H 3.0285 -5.2894 -0.0276
C -1.1833 3.1871 -1.5901
N 0.4806 -0.9343 1.6982
H 2.0932 1.6200 0.6780
C -0.4200 3.0549 -0.4635
N -3.1130 2.2081 -2.7955
H 0.3916 3.7517 -0.2894
N 1.5119 1.2021 1.3875
H -4.1387 -0.2950 -0.9543
H 0.5669 2.9180 2.0391
C 0.2754 1.9288 1.6892
H -1.0003 3.9639 -2.3179
C -1.6816 1.1374 0.3512
C 2.9416 -3.1538 0.2249
C 2.0503 -2.1091 0.7844
H 2.2020 -4.7745 1.4485
O 2.4401 -0.7975 0.6696
C -3.5847 0.5535 -1.3132
C 1.4124 -0.1501 1.2663
H -4.6344 0.9166 -3.1016
N -3.8929 1.1668 -2.4725
H 3.9137 -3.0779 0.7156
N 0.9212 -2.2363 1.3788

## CCc1nnc(OCCN)c(F)n1, C7H11FN4O

Harmonic vibrations (cm^-1): 33, 44, 69, 92, 127, 165, 180, 214, 247, 277, 289, 330, 363, 446, 463, 476, 548, 562, 623, 707, 734, 795, 803, 812, 863, 899, 928, 972, 1024, 1036, 1093, 1099, 1114, 1142, 1152, 1206, 1255, 1269, 1281, 1335, 1349, 1365, 1391, 1410, 1436, 1450, 1486, 1495, 1507, 1508, 1516, 1522, 1576, 1655, 1662, 3001, 3045, 3062, 3068, 3088, 3117, 3128, 3130, 3138, 3514, 3600
Zero-point energy: 504.1 kJ/mol
Entropy at 298.15 K (vibrations below 60 cm^-1 counted as 60): 472.9 J/(mol K)
Rotational constants (GHz): 2.072, 0.381, 0.337

24
C7H11FN4O
H -1.1260 0.8100 2.4962
H -3.1655 -0.5700 2.7643
N 0.4919 -0.2564 -2.0057
N 0.6890 0.5287 0.6203
H 1.0683 1.5148 -4.0588
F -1.3658 -1.4132 -1.5132
N -2.0639 -2.3759 3.1552
C -0.2877 -0.2438 0.2257
C -1.0844 -0.2768 2.4396
H 3.3164 1.4851 -1.9698
H -2.7954 -2.8204 3.6919
H 2.9055 0.1427 -3.0426
H -0.1196 -0.6190 2.8096
H 2.6419 2.2890 -4.2607
C 1.4917 0.5410 -1.5297
H -2.1679 -0.5911 4.2200
C 1.8966 1.9825 -3.5296
N 1.6110 0.9350 -0.2806
C 2.5066 1.0131 -2.5205
O -1.2260 -0.6804 1.0618
H -2.1542 -2.7083 2.2044
H 1.5248 2.8749 -3.0275
C -2.2187 -0.9269 3.1841
C -0.3687 -0.6345 -1.1343

## CCc1nnc[nH]1, C4H7N3

Harmonic vibrations (cm^-1): 42, 157, 215, 340, 400, 524, 654, 678, 732, 792, 836, 961, 981, 1022, 1030, 1087, 1101, 1110, 1236, 1286, 1345, 1389, 1420, 1443, 1490, 1508, 1512, 1536, 1595, 3043, 3050, 3108, 3128, 3134, 3277, 3676
Zero-point energy: 304.1 kJ/mol
Entropy at 298.15 K (vibrations below 60 cm^-1 counted as 60): 337.2 J/(mol K)
Rotational constants (GHz): 7.103, 1.963, 1.695

14
C4H7N3
H 0.4194 0.1720 -1.9027
N 1.0833 0.1463 0.8393
N 0.0534 -1.7688 0.6223
C -0.3655 -0.1349 -1.2088
H 2.0319 -0.3496 2.7091
H -1.8121 1.2962 -1.9448
C 0.2472 -0.6038 0.0622
H 1.4114 1.0772 0.6608
C -1.3559 1.0087 -0.9996
H -0.8657 -0.9959 -1.6461
H -2.1458 0.7091 -0.3134
N 0.7812 -1.7982 1.8014
C 1.3837 -0.6484 1.9052
H -0.8666 1.8902 -0.5850

## CCc1nncc(C(=O)Nc2cnncn2)c1OC, C11H12N6O2

Harmonic vibrations (cm^-1): 30, 36, 51, 66, 72, 96, 122, 152, 160, 164, 204, 220, 231, 265, 288, 339, 356, 369, 379, 402, 494, 541, 562, 577, 591, 626, 652, 686, 743, 776, 793, 804, 810, 834, 868, 889, 938, 953, 966, 991, 1001, 1014, 1033, 1063, 1074, 1088, 1098, 1152, 1169, 1182, 1208, 1221, 1259, 1264, 1298, 1308, 1331, 1358, 1363, 1397, 1413, 1447, 1477, 1484, 1489, 1501, 1508, 1511, 1516, 1538, 1580, 1582, 1617, 1622, 1757, 3036, 3045, 3068, 3113, 3115, 3129, 3135, 3169, 3207, 3212, 3259, 3519
Zero-point energy: 622.2 kJ/mol
Entropy at 298.15 K (vibrations below 60 cm^-1 counted as 60): 559.4 J/(mol K)
Rotational constants (GHz): 0.841, 0.204, 0.174

31
C11H12N6O2
C 0.8358 -1.0577 -2.7329
N 2.1538 -1.1316 -2.6487
N 0.2240 -0.5007 -1.6229
H 1.2346 2.4076 2.3067
N 0.8488 -2.0472 -4.8880
C -2.7727 0.8274 0.0203
C -1.1198 -0.3372 -1.4053
O 0.6224 -0.0220 1.0526
C -0.6712 0.4338 1.0169
C -1.4782 0.3014 -0.0967
H 0.2314 -2.0524 0.7985
H 0.8552 -0.2135 -0.8850
H -3.4541 0.7466 -0.8142
H -0.0477 3.4603 2.9153
H 0.2563 0.4944 3.5953
C 0.1679 -1.5255 -3.8800
C -0.3530 1.3651 3.3546
C 0.5506 2.5782 3.1368
C 0.7244 -1.3811 1.5026
N -2.4351 1.5694 2.1629
H 1.7841 -1.6067 1.5505
H -0.9028 -1.4793 -3.9782
O -1.9789 -0.6538 -2.2012
H 3.8347 -1.7421 -3.6791
N -3.2351 1.4317 1.1022
N 2.1800 -2.1260 -4.8144
H 0.2721 -1.4896 2.4874
H -1.0325 1.5445 4.1849
C -1.1930 1.0948 2.1427
H 1.1407 2.7798 4.0287
C 2.7571 -1.6683 -3.7123

## CCc1nncc(NC(=O)c2ccncc2)c1Br, C12H11BrN4O

Harmonic vibrations (cm^-1): 23, 29, 48, 65, 76, 93, 152, 164, 185, 192, 221, 260, 279, 292, 332, 376, 382, 424, 464, 499, 543, 566, 595, 616, 644, 674, 708, 716, 766, 778, 793, 799, 852, 892, 908, 945, 951, 985, 1008, 1010, 1019, 1053, 1079, 1089, 1092, 1111, 1129, 1156, 1208, 1243, 1254, 1292, 1294, 1324, 1355, 1363, 1394, 1414, 1437, 1446, 1489, 1507, 1511, 1524, 1531, 1574, 1608, 1622, 1644, 1762, 3043, 3068, 3113, 3128, 3134, 3175, 3185, 3191, 3218, 3258, 3591
Zero-point energy: 573.8 kJ/mol
Entropy at 298.15 K (vibrations below 60 cm^-1 counted as 60): 545.4 J/(mol K)
Rotational constants (GHz): 0.674, 0.181, 0.147

29
C12H11BrN4O
H -2.8088 -1.8545 -3.9711
C 2.9593 -0.2119 3.6140
H -1.1355 -0.3393 -5.0306
H 2.5111 -0.1148 1.5267
H -0.3722 1.4756 4.2850
H -1.6742 -2.7777 -4.9607
C -0.8631 -0.9360 -4.1629
C 0.9216 0.7046 2.7594
Br 0.9038 -1.6794 -1.5833
C -1.0154 -0.0534 -2.9615
H 1.1894 0.8274 6.1228
N 2.6230 0.0382 4.8797
H 0.1765 -1.2435 -4.2722
N 0.1177 0.4076 0.5030
O -0.8639 1.9734 1.8494
C -1.5111 1.6052 -0.9145
N -1.8906 0.9489 -3.0913
C -1.7692 -2.1628 -4.0675
C 2.1507 0.0950 2.5248
N -2.1337 1.7650 -2.0736
C -0.3372 -0.2623 -1.7605
C -0.5708 0.5854 -0.6872
C 0.5672 0.9865 4.0741
C -0.0332 1.1077 1.6775
H -1.5126 -2.7762 -3.2043
H 3.9241 -0.6764 3.4592
H 0.7639 -0.3653 0.5100
H -1.7599 2.3040 -0.1345
C 1.4430 0.6290 5.0901